**Isomers (computed, isolated molecules, 298.15 K)**

**C13H18O4 (±3 kJ/mol)**

isomer	relative enthalpy (kJ/mol)
COC[C@H](Cc1ccc(OC)cc1)OC(C)=O	63.6
COc1ccc(C[C@H](O)[C@@H](O)CC(C)=O)cc1	47.0
COC(CCC(=O)O)(OC)c1ccc(C)cc1	0.0
COC(Cc1ccc(C)cc1)(OC)OC(C)=O	16.7

**C11H9NO3 (±3 kJ/mol)**

isomer	relative enthalpy (kJ/mol)
CC(=O)OC(=O)Cc1ccc(C#N)cc1	0.0
N#Cc1ccc(/C(O)=C/C(=O)CO)cc1	66.1
N#Cc1ccc(COC(=O)CC=O)cc1	69.2
N#CCC(=O)OC(=O)Cc1ccccc1	26.1

**C5H11NO4S (±0.9 kJ/mol)**

isomer	relative enthalpy (kJ/mol)
CS(=O)(=O)C[C@](N)(O)[C@H]1CO1	3.0
CS(=O)(=O)C[C@](N)(O)[C@@H]1CO1	0.0